## Tautomeric equilibria (calculated, gas phase, 298.15 K, ±0.7 kcal/mol)

{"tautomer_a": "O=C(O)c1ccc2nc(C(=O)O)[nH]c2c1", "tautomer_b": "O=C(O)C1=NC2=CC(C(=O)O)C=CC2=N1", "delta_h_a_to_b_kcal_per_mol": 43.5, "delta_g_a_to_b_kcal_per_mol": 43.0, "b_at_equilibrium": "<1"}
{"tautomer_a": "O=C(O)c1ccc2nc(C(=O)O)[nH]c2c1", "tautomer_b": "O=C(O)C1=Nc2cc(=C(O)O)ccc2=N1", "delta_h_a_to_b_kcal_per_mol": 44.5, "delta_g_a_to_b_kcal_per_mol": 44.3, "b_at_equilibrium": "<1"}
{"tautomer_a": "O=C(O)c1ccc2nc(C(=O)O)[nH]c2c1", "tautomer_b": "O=C(O)c1ccc2c(c1)=NC(C(=O)O)N=2", "delta_h_a_to_b_kcal_per_mol": 38.4, "delta_g_a_to_b_kcal_per_mol": 37.9, "b_at_equilibrium": "<1"}
{"tautomer_a": "O=C(O)c1ccc2nc(C(=O)O)[nH]c2c1", "tautomer_b": "O=C(O)c1ccc2[nH]c(C(=O)O)nc2c1", "delta_h_a_to_b_kcal_per_mol": -0.2, "delta_g_a_to_b_kcal_per_mol": -0.2, "b_at_equilibrium": 60}